A distorted molecule, computed positions (pm), displacements from the relaxed shape (pm), forces (nN, ±0.014) and work on the way back, half of force times distance (zJ). Atoms in the order of the SMILES, hydrogens last

## CC(C)(C)CNC(=O)COC(F)(F)F

{"atoms": ["C", "C", "C", "C", "C", "N", "C", "O", "C", "O", "C", "F", "F", "F", "H", "H", "H", "H", "H", "H", "H", "H", "H", "H", "H", "H", "H", "H"],
 "positions": [[-48.7, 6.0, -220.3], [-126.5, -84.1, -120.7], [-194.2, -197.6, -194.0], [-233.6, 2.7, -52.3], [-31.9, -142.8, -19.6], [44.0, -40.0, 60.9], [165.7, -13.8, 36.9], [237.2, -55.8, -50.2], [232.5, 93.8, 130.7], [133.3, 138.4, 223.6], [180.7, 232.4, 306.9], [81.6, 261.2, 389.4], [217.5, 340.9, 244.3], [286.1, 190.4, 381.9], [-0.9, 82.1, -168.4], [-115.2, 42.5, -299.0], [29.9, -53.9, -270.2], [-123.9, -261.8, -244.8], [-264.0, -161.2, -268.2], [-247.8, -257.1, -124.8], [-284.8, -56.2, 24.0], [-302.8, 41.2, -126.1], [-181.0, 90.5, 1.1], [44.0, -204.9, -67.0], [-89.4, -204.9, 53.0], [-1.4, 0.3, 137.6], [318.9, 48.0, 179.1], [265.3, 173.7, 63.8]],
 "displacements": [[-0.6, 3.7, 1.2], [-0.9, -1.6, 0.4], [-1.1, 1.4, -1.0], [-2.2, -0.3, -0.6], [-1.9, -0.4, -2.3], [2.2, 4.0, -0.3], [-4.4, -1.8, 0.7], [-1.4, 4.2, 2.1], [0.3, 1.6, 3.8], [-2.6, 0.7, 0.3], [0.6, 0.7, -1.3], [0.2, -1.6, -0.6], [-2.0, -1.8, -0.9], [2.3, 0.7, 1.0], [-1.2, -4.6, 4.1], [0.4, 0.9, -1.5], [0.6, 2.7, 0.6], [-4.5, 0.0, -1.6], [-1.4, 0.7, 0.1], [1.4, 4.2, -1.7], [2.5, -0.7, 2.4], [-0.4, -1.1, -1.6], [5.3, 2.4, 1.7], [-1.0, -1.4, 0.4], [-3.2, 1.5, 2.0], [2.6, -2.6, 0.3], [1.6, 0.8, 1.6], [-0.7, -1.8, -1.8]],
 "forces": [[-0.883, -3.987, -1.451], [-0.124, 2.039, -1.32], [0.468, 0.471, -0.63], [2.448, 1.194, 1.608], [0.801, 0.324, 2.406], [-6.755, -4.374, -1.909], [6.61, 4.363, 1.851], [0.976, -1.572, -2.153], [-1.2, -1.827, -1.989], [1.514, 0.146, 0.253], [-0.753, -1.378, 1.673], [0.014, 0.411, 0.469], [0.683, 1.298, -0.597], [-0.955, 0.282, -0.961], [1.166, 2.627, 1.186], [0.078, 0.316, 0.416], [-0.504, 0.412, 0.343], [0.582, -0.255, -0.257], [-0.261, 0.303, -0.231], [-1.074, -1.16, 1.103], [-0.371, 0.193, -0.131], [-0.297, 0.179, 0.064], [-1.544, -1.856, -1.332], [-0.082, 0.052, -0.027], [0.692, 0.57, -0.643], [-0.761, 1.034, 1.663], [-0.342, 0.137, 0.188], [-0.128, 0.055, 0.413]],
 "work": [[8.0], [2.0], [0.0], [3.0], [4.0], [16.0], [18.0], [6.0], [5.0], [2.0], [2.0], [0.0], [2.0], [1.0], [4.0], [0.0], [-1.0], [1.0], [0.0], [4.0], [1.0], [0.0], [7.0], [0.0], [1.0], [2.0], [0.0], [0.0]]}

Sum of the work: 90 zJ. Energy above the relaxed shape: 89 zJ